Computed positions (Å) and forces (meV/Å, ±9), a distorted molecule. Atoms in the order of the SMILES, hydrogens last

## CC(=O)O/C=C(\O)Cc1ccc(F)cc1

Energy above the relaxed shape: 1202 meV

Positions:
C1 1.957 -3.449 -2.343
C2 1.136 -2.279 -1.896
O3 0.495 -1.701 -2.503
O4 1.338 -2.033 -0.574
C5 0.662 -0.946 -0.025
C6 0.783 -0.768 1.290
O7 1.519 -1.603 2.078
C8 0.148 0.335 2.073
C9 -0.660 1.286 1.234
C10 -1.998 1.020 0.949
C11 -2.745 1.874 0.145
C12 -2.128 3.001 -0.368
F13 -2.842 3.834 -1.142
C14 -0.804 3.301 -0.107
C15 -0.076 2.432 0.697
H16 3.003 -3.153 -2.383
H17 1.630 -3.758 -3.329
H18 1.868 -4.270 -1.635
H19 0.095 -0.326 -0.694
H20 1.895 -2.287 1.515
H21 0.940 0.873 2.598
H22 -0.480 -0.119 2.843
H23 -2.464 0.132 1.356
H24 -3.782 1.680 -0.083
H25 -0.364 4.193 -0.526
H26 0.962 2.650 0.910

Forces:
C1 405 -437 284
C2 10952 -10120 9703
O3 -11965 10734 -11437
O4 490 -28 1569
C5 163 -229 -63
C6 -32 28 -9
O7 -13 15 7
C8 0 9 23
C9 14 3 5
C10 -14 17 -20
C11 34 -5 21
C12 -10 -15 8
F13 -7 15 -13
C14 -8 -18 0
C15 5 2 11
H16 31 -36 1
H17 -20 7 -12
H18 50 -31 -47
H19 -42 60 15
H20 -15 17 -42
H21 -9 1 1
H22 3 6 1
H23 2 -2 3
H24 -13 0 -3
H25 6 14 -5
H26 -6 -8 -2